Computed positions (Å), relaxed molecules. Atoms in the order of the SMILES, hydrogens last

CSCc1ccncc1

atom  x (Å)   y (Å)   z (Å)
C1    1.062   -1.761  1.590
S2    1.940   -1.655  0.025
C3    0.554   -1.220  -1.057
C4    -0.095  0.081   -0.689
C5    0.578   1.293   -0.831
C6    -0.062  2.468   -0.465
N7    -1.304  2.518   0.031
C8    -1.939  1.355   0.170
C9    -1.384  0.125   -0.172
H10   0.288   -2.526  1.547
H11   0.621   -0.802  1.856
H12   1.794   -2.039  2.344
H13   -0.178  -2.028  -1.045
H14   0.985   -1.166  -2.055
H15   1.591   1.319   -1.210
H16   0.443   3.419   -0.574
H17   -2.941  1.405   0.574
H18   -1.955  -0.784  -0.037

Bonds of each atom but hydrogen, with their lengths:
C1: S2 1.798, H10 1.089, H11 1.089, H12 1.087
S2: C1 1.798, C3 1.811
C3: S2 1.811, C4 1.500, H13 1.090, H14 1.088
C4: C3 1.500, C5 1.394, C9 1.390
C5: C4 1.394, C6 1.387, H15 1.082
C6: C5 1.387, N7 1.338, H16 1.082
N7: C6 1.338, C8 1.332
C8: N7 1.332, C9 1.392, H17 1.082
C9: C4 1.390, C8 1.392, H18 1.082

Aromatic bonds: C4:C5, C4:C9, C5:C6, C6:N7, N7:C8, C8:C9

C=CC=C=CCc1ccc(N)cc1

atom  x (Å)   y (Å)   z (Å)
C1    -0.302  2.567   -4.611
C2    0.000   2.046   -3.417
C3    0.203   2.853   -2.219
C4    0.505   2.343   -1.045
C5    0.791   1.817   0.117
C6    -0.246  1.370   1.119
C7    -0.161  -0.113  1.385
C8    0.309   -0.610  2.597
C9    0.404   -1.977  2.830
C10   0.022   -2.888  1.848
N11   0.170   -4.264  2.050
C12   -0.448  -2.397  0.627
C13   -0.534  -1.032  0.404
H14   -0.444  1.939   -5.478
H15   -0.411  3.636   -4.744
H16   0.109   0.974   -3.304
H17   0.101   3.929   -2.318
H18   1.831   1.659   0.383
H19   -0.095  1.909   2.056
H20   -1.236  1.633   0.746
H21   0.604   0.081   3.377
H22   0.774   -2.339  3.781
H23   0.145   -4.541  3.018
H24   -0.451  -4.829  1.496
H25   -0.743  -3.092  -0.149
H26   -0.897  -0.672  -0.551

Bonds of each atom but hydrogen, with their lengths:
C1: C2 1.337, H14 1.080, H15 1.083
C2: C1 1.337, C3 1.459, H16 1.083
C3: C2 1.459, C4 1.315, H17 1.085
C4: C3 1.315, C5 1.307
C5: C4 1.307, C6 1.510, H18 1.085
C6: C5 1.510, C7 1.509, H19 1.091, H20 1.090
C7: C6 1.509, C8 1.392, C13 1.395
C8: C7 1.392, C9 1.390, H21 1.083
C9: C8 1.390, C10 1.393, H22 1.083
C10: C9 1.393, N11 1.399, C12 1.397
N11: C10 1.399, H23 1.007, H24 1.006
C12: C10 1.397, C13 1.386, H25 1.083
C13: C7 1.395, C12 1.386, H26 1.083

Double bonds: C1=C2, C3=C4, C4=C5
Aromatic bonds: C7:C8, C7:C13, C8:C9, C9:C10, C10:C12, C12:C13

C=C(C)/C=C/[C@@H](O)C(=C)C

atom  x (Å)   y (Å)   z (Å)
C1    2.533   0.511   -2.547
C2    2.120   0.232   -1.301
C3    2.984   -0.530  -0.342
C4    0.798   0.674   -0.862
C5    0.289   0.450   0.354
C6    -1.071  0.893   0.802
O7    -1.679  1.635   -0.247
C8    -1.926  -0.290  1.199
C9    -2.359  -0.412  2.455
C10   -2.243  -1.284  0.123
H11   1.901   1.061   -3.232
H12   3.504   0.197   -2.901
H13   3.186   0.060   0.553
H14   3.933   -0.791  -0.802
H15   2.493   -1.449  -0.017
H16   0.201   1.222   -1.581
H17   0.854   -0.095  1.101
H18   -0.949  1.532   1.686
H19   -2.544  1.911   0.064
H20   -2.112  0.327   3.207
H21   -2.963  -1.255  2.765
H22   -2.891  -2.071  0.499
H23   -2.732  -0.794  -0.719
H24   -1.328  -1.733  -0.263

Bonds of each atom but hydrogen, with their lengths:
C1: C2 1.342, H11 1.082, H12 1.080
C2: C1 1.342, C3 1.499, C4 1.461
C3: C2 1.499, H13 1.091, H14 1.086, H15 1.091
C4: C2 1.461, C5 1.337, H16 1.083
C5: C4 1.337, C6 1.499, H17 1.084
C6: C5 1.499, O7 1.421, C8 1.513, H18 1.098
O7: C6 1.421, H19 0.960
C8: C6 1.513, C9 1.334, C10 1.499
C9: C8 1.334, H20 1.083, H21 1.082
C10: C8 1.499, H22 1.087, H23 1.090, H24 1.090

Double bonds: C1=C2, C4=C5, C8=C9

C6 [C@@H]: H18, O7, C8 clockwise seen from C5
C4=C5 E: C2 and C6 on opposite sides

COC(=O)C(=C=O)C[Si](C)(C)C

atom  x (Å)   y (Å)   z (Å)
C1    -0.686  -3.977  -1.188
O2    -0.028  -2.742  -1.488
C3    0.299   -2.006  -0.407
O4    0.063   -2.341  0.729
C5    0.972   -0.760  -0.769
C6    1.184   -0.531  -2.057
O7    1.390   -0.303  -3.172
C8    1.367   0.227   0.307
Si9   0.004   1.481   0.674
C10   0.498   2.482   2.169
C11   -0.167  2.591   -0.820
C12   -1.600  0.583   0.984
H13   -0.047  -4.607  -0.575
H14   -0.876  -4.443  -2.148
H15   -1.618  -3.791  -0.660
H16   1.594   -0.357  1.201
H17   2.285   0.751   0.027
H18   -0.252  3.241   2.396
H19   1.449   2.992   2.010
H20   0.602   1.845   3.049
H21   0.750   3.154   -1.004
H22   -0.975  3.311   -0.679
H23   -0.394  2.017   -1.720
H24   -2.392  1.286   1.246
H25   -1.922  0.036   0.098
H26   -1.497  -0.137  1.796

Bonds of each atom but hydrogen, with their lengths:
C1: O2 1.431, H13 1.087, H14 1.084, H15 1.087
O2: C1 1.431, C3 1.348
C3: O2 1.348, O4 1.208, C5 1.462
O4: C3 1.208
C5: C3 1.462, C6 1.325, C8 1.513
C6: C5 1.325, O7 1.157
O7: C6 1.157
C8: C5 1.513, Si9 1.888, H16 1.092, H17 1.093
Si9: C8 1.888, C10 1.866, C11 1.869, C12 1.864
C10: Si9 1.866, H18 1.091, H19 1.091, H20 1.091
C11: Si9 1.869, H21 1.092, H22 1.091, H23 1.091
C12: Si9 1.864, H24 1.091, H25 1.090, H26 1.090

Double bonds: C3=O4, C5=C6, C6=O7